**Calculated enthalpies of homolysis of ClCC1C=CC(C2CO2)C=C1 (gas phase, 298.15 K, from a machine-learned potential, ±0.02 eV)**

bond: radicals formed | enthalpy of homolysis (eV)
C-H: ClCC1C=[C]C(C2CO2)C=C1 + hydrogen atom, [H] | 4.777
C-H: ClCC1[C]=CC(C2CO2)C=C1 + hydrogen atom, [H] | 4.773
C-H: ClCC1C=CC(C2[CH]O2)C=C1 + hydrogen atom, [H] | 4.503
C-H: ClCC1C=CC([C]2CO2)C=C1 + hydrogen atom, [H] | 4.458
C-H: Cl[CH]C1C=CC(C2CO2)C=C1 + hydrogen atom, [H] | 4.249
C-Cl: chlorine atom, [Cl] + [CH2]C1C=CC(C2CO2)C=C1 | 3.715
C-H: ClC[C]1C=CC(C2CO2)C=C1 + hydrogen atom, [H] | 3.245
C-H: ClCC1C=C[C](C2CO2)C=C1 + hydrogen atom, [H] | 3.196
C-C: ClCC1C=C[CH]C=C1 + [CH]1CO1 | 3.114
C-C: [CH2]Cl + [CH]1C=CC(C2CO2)C=C1 | 2.787